Reaction energies, computed (isolated molecules, 298.15 K, machine-learned potential, ±0.8 kcal/mol)

reaction: heat of reaction (kcal/mol) | ΔG (kcal/mol)
- c1coc(-c2ccncn2)c1 + ClCl = Clc1nccc(-c2ccco2)n1 + Cl: -30.0 | -29.5
- c1coc(-c2ccncn2)c1 + O[N+](=O)[O-] = O=[N+]([O-])c1ccc(-c2ccncn2)o1 + O: -24.8 | -23.5